Tautomeric equilibria (computed, gas phase, 298.15 K, from a machine-learned potential, ±1.5 kJ/mol)

tautomer A: tautomer B, ΔH (A to B) (kJ/mol), ΔG (A to B) (kJ/mol), B at equilibrium (%)
C=C(O)OCC(C)(C)N: CC(=O)OCC(C)(C)N, -107, -110, >99
SC=CC1CC1: S=CCC1CC1, 7, 6, 7
C=C(O)C1(C#N)CCN1: CC(=O)C1(C#N)CCN1, -37, -41, >99
C=C(C)C(=N)C(O)NC: C=C(C)C(N)C(=O)NC, -94, -98, >99
C=C(C)C(N)C(O)=NC: C=C(C)C(N)C(=O)NC, -56, -57, >99
C=C(C)C(N)=C(O)NC: C=C(C)C(N)C(=O)NC, -94, -98, >99
[O-][N+](O)=C1CC1: nitrocyclopropane (O=[N+]([O-])C1CC1), -126, -121, >99
C=C(O)OC(Br)CC: CCC(Br)OC(C)=O, -107, -109, >99
NCC1=NC=CC(=O)C1: NCc1cc(O)ccn1, -72, -68, >99
NCc1cc(=O)cc[nH]1: NCc1cc(O)ccn1, -4, -5, 87
Sc1ccn[nH]1: Sc1cc[nH]n1, 0, -1, 57
S=c1cc[nH][nH]1: Sc1cc[nH]n1, -52, -55, >99
SC1=NN=CC1: Sc1cc[nH]n1, -74, -75, >99
S=C1CC=NN1: Sc1cc[nH]n1, -35, -37, >99
N#CCN=CC=CO: N#CCN=CCC=O, -11, -13, >99
N#CCNC=CC=O: N#CCN=CCC=O, 29, 26, <1
N=CCC=C[SiH3]: NC=CC=C[SiH3], -21, -20, >99